## Computed deprotonation enthalpies (isolated molecules, 298.15 K, from a machine-learned potential, ±1.9 kJ/mol)

### NC(=O)CCBr

ion formed: atom, deprotonation enthalpy (kJ/mol)
[NH-]C(=O)CCBr: N, 1476.2

### CC(CO)C1CCC1

CC(C[O-])C1CCC1: O, 1566.0

### CC(=O)NC=[N+](C)[O-]

[CH2-]C(=O)NC=[N+](C)[O-]: C, 1508.7

### CPC(C)=O

[CH2-]C(=O)PC: C, 1504.7

### CSCC(=O)NCCO

CSCC(=O)[N-]CCO: N, 1454.9
CS[CH-]C(=O)NCCO: C, 1481.2
CSCC(=O)NCC[O-]: O, 1507.2

### SCCCCCC1CC1

[S-]CCCCCC1CC1: S, 1474.2

### CC(C)(S)CC(F)(F)F

CC(C)([S-])CC(F)(F)F: S, 1437.8

### C#CCOCOCC=C

[C-]#CCOCOCC=C: C, 1557.6

### OB(O)c1cc[nH]c1

OB(O)c1cc[n-]c1: N, 1489.1
[O-]B(O)c1cc[nH]c1: O, 1497.7